**Conformers of CC(C)c1cc(N)nc(N(C)C)n1 (calculated, gas phase, atoms numbered as in the SMILES, hydrogens last, ±0.1 kcal/mol)**

conformer,shape,ΔE (kcal/mol)
1,C1-C2-C4-C5 121°; C5-C6-N7-H22 23°; N8-C9-N10-C11 -14°,0.00
2,C1-C2-C4-C5 -108°; C5-C6-N7-H22 -23°; N8-C9-N10-C11 169°,0.63